Distorted molecules, calculated positions (Å) and forces (kcal/mol/Å, ±0.2). Atoms in the order of the SMILES, hydrogens last

N#Cc1ccc(/C=C\c2ccc(N)cc2)cc1

Energy above the relaxed shape: 174.4 kcal/mol

N1: at (-2.553, -4.832, 2.541); force (-77.3, -82.3, 25.7)
C2: at (-1.814, -4.039, 2.261); force (100.1, 107.5, -16.5)
C3: at (-0.820, -2.994, 1.968); force (8.8, -21.3, 75.4)
C4: at (-0.655, -2.648, 0.676); force (-33.4, -13.0, -68.7)
C5: at (0.201, -1.730, 0.256); force (119.0, 89.7, 86.4)
C6: at (1.170, -1.123, 1.429); force (-41.8, 47.3, -313.6)
C7: at (2.210, -0.117, 0.853); force (27.6, -181.2, 217.4)
C8: at (2.159, 0.917, 0.186); force (-198.4, 35.4, -94.4)
C9: at (1.020, 1.380, -0.661); force (63.9, 28.5, -35.3)
C10: at (1.250, 2.023, -1.932); force (-29.1, -86.5, 14.7)
C11: at (0.046, 2.149, -2.794); force (118.2, 62.4, 1.5)
C12: at (-1.174, 2.445, -2.266); force (48.8, -93.3, 63.2)
N13: at (-2.221, 2.748, -3.035); force (-32.8, 76.5, -71.3)
C14: at (-1.255, 1.805, -0.960); force (-148.3, 74.5, -41.1)
C15: at (-0.252, 1.313, -0.254); force (-34.8, -0.9, 81.9)
C16: at (0.974, -1.694, 2.538); force (305.4, 227.8, 98.6)
C17: at (0.121, -2.408, 2.938); force (-328.3, -286.7, 145.5)
H18: at (-1.219, -3.039, -0.152); force (-16.5, -16.5, 6.8)
H19: at (0.385, -1.333, -0.724); force (-7.9, -6.7, -7.2)
H20: at (3.129, -0.269, 1.548); force (-21.2, 5.6, -37.5)
H21: at (2.896, 1.401, -0.068); force (184.5, 109.6, -39.2)
H22: at (2.301, 1.793, -2.264); force (-29.0, 23.7, -10.9)
H23: at (0.365, 2.560, -3.745); force (-12.9, -6.6, -13.2)
H24: at (-2.981, 3.167, -2.537); force (-12.7, -3.4, 10.5)
H25: at (-1.982, 3.495, -3.792); force (-8.0, -47.4, 38.1)
H26: at (-2.358, 1.934, -0.520); force (58.2, -15.1, -11.4)
H27: at (-0.522, 1.158, 0.803); force (10.2, -17.0, -12.6)
H28: at (1.685, -1.191, 3.345); force (-25.3, -29.3, -24.5)
H29: at (-0.046, -2.729, 4.089); force (13.1, 18.7, -68.3)

C=C(/C=C/C)c1ccc(N)cc1

Energy above the relaxed shape: 13.7 kcal/mol

C1: at (0.747, 2.478, 1.405); force (-5.8, 5.8, 0.7)
C2: at (0.797, 1.402, 0.631); force (20.2, -19.1, -26.1)
C3: at (1.997, 1.096, -0.184); force (18.9, 64.8, 38.0)
C4: at (2.165, 0.087, -0.988); force (14.0, -54.0, -33.0)
C5: at (3.455, -0.224, -1.773); force (-38.6, 10.8, -6.9)
C6: at (-0.324, 0.438, 0.497); force (3.8, 62.2, -29.8)
C7: at (-0.420, -0.612, 1.305); force (-16.6, -69.0, 59.2)
C8: at (-1.537, -1.493, 1.217); force (22.0, -12.7, 26.9)
C9: at (-2.549, -1.333, 0.301); force (39.9, 74.5, -44.0)
N10: at (-3.526, -2.234, 0.110); force (-63.1, -40.7, 14.1)
C11: at (-2.430, -0.206, -0.615); force (45.9, -6.3, 47.6)
C12: at (-1.312, 0.674, -0.467); force (-46.6, -46.4, -9.3)
H13: at (-0.162, 2.704, 1.917); force (-7.9, 3.2, 10.2)
H14: at (1.559, 3.176, 1.483); force (6.2, 2.3, -0.6)
H15: at (2.843, 1.833, -0.082); force (-20.3, -16.1, -0.4)
H16: at (1.339, -0.634, -1.080); force (10.2, 4.9, -2.4)
H17: at (3.863, -1.183, -1.462); force (0.1, -0.8, -3.1)
H18: at (4.195, 0.558, -1.635); force (0.9, 0.6, 1.1)
H19: at (3.161, -0.258, -2.850); force (12.1, -4.0, 16.7)
H20: at (0.325, -0.801, 2.128); force (-18.0, 5.9, -25.7)
H21: at (-1.581, -2.361, 1.903); force (1.1, 13.5, -9.7)
H22: at (-4.404, -1.894, -0.302); force (20.5, -1.8, 5.2)
H23: at (-3.756, -2.739, 0.971); force (3.2, 2.0, -14.7)
H24: at (-3.157, -0.071, -1.382); force (-8.0, 4.3, -8.9)
H25: at (-1.241, 1.458, -1.181); force (5.9, 15.9, -5.1)

NC(=O)[C@H]1C[C@@H]1[C@@H]1CO1

Energy above the relaxed shape: 116.9 kcal/mol

N1: at (3.022, 0.392, 1.166); force (-731.0, -92.2, 150.8)
C2: at (2.030, 0.346, 0.104); force (193.6, -27.1, -121.8)
O3: at (2.663, 0.125, -1.096); force (-91.2, 23.8, 117.2)
C4: at (0.602, 0.449, 0.227); force (2.8, 1.5, 123.6)
C5: at (-0.265, 0.935, -0.872); force (18.6, 60.5, -29.1)
C6: at (-0.184, -0.483, -0.591); force (-72.2, 5.1, 33.8)
C7: at (-1.388, -1.113, 0.077); force (-45.6, 26.7, 3.7)
C8: at (-2.800, -0.841, -0.320); force (53.8, 80.4, -16.2)
O9: at (-2.287, -0.192, 0.966); force (17.1, -50.2, -68.5)
H10: at (2.464, 0.909, 2.019); force (63.2, -40.9, -56.0)
H11: at (3.754, 0.565, 1.044); force (571.9, 140.2, -110.7)
H12: at (0.232, 0.498, 1.360); force (15.7, 8.3, -60.6)
H13: at (0.325, 1.391, -1.744); force (-29.0, -19.3, 31.7)
H14: at (-1.103, 1.472, -0.413); force (3.0, -4.1, -18.3)
H15: at (0.460, -1.017, -1.158); force (29.9, -48.0, -46.7)
H16: at (-1.242, -2.064, 0.521); force (7.3, -14.8, 14.8)
H17: at (-2.925, -0.089, -1.188); force (7.0, -23.1, 36.2)
H18: at (-3.631, -1.478, -0.286); force (-15.0, -26.9, 16.2)